**Electron affinities of radicals, calculated (gas phase, 298.15 K, machine-learned potential, ±0.4 kcal/mol)**

radical: anion | electron affinity (kcal/mol)
COC[CH]C=O: COC[CH-]C=O | 47.9